Distorted molecules, calculated positions (bohr) and forces (hartree/bohr, ±0.00018). Atoms in the order of the SMILES, hydrogens last

# C=C[C@@H](OC/C=C\C(=O)O)C(=C)C

Energy above the relaxed shape: 0.0207 hartree

{"atoms": ["C", "C", "C", "O", "C", "C", "C", "C", "O", "O", "C", "C", "C", "H", "H", "H", "H", "H", "H", "H", "H", "H", "H", "H", "H", "H", "H"],
 "positions": [[-5.755, -0.836, -3.158], [-3.642, -2.002, -3.668], [-1.205, -1.312, -2.469], [-1.544, 0.79, -0.752], [0.816, 1.679, 0.159], [0.195, 4.022, 1.78], [1.79, 5.336, 3.152], [4.531, 4.837, 3.102], [5.595, 3.19, 1.835], [5.788, 6.59, 4.559], [-0.183, -3.638, -1.032], [1.864, -4.858, -1.837], [-1.517, -4.441, 1.328], [-5.936, 0.764, -1.865], [-7.533, -1.351, -4.083], [-3.601, -3.492, -4.994], [0.086, -0.841, -3.815], [2.02, 2.339, -1.435], [1.781, 0.264, 1.196], [-1.866, 4.334, 1.866], [1.144, 6.932, 4.271], [7.52, 6.064, 4.409], [2.845, -4.169, -3.526], [2.551, -6.379, -0.886], [-1.569, -2.905, 2.719], [-3.555, -4.767, 0.892], [-0.778, -6.083, 2.141]],
 "forces": [[-0.0454, 0.0196, 0.0027], [0.0127, 0.0116, 0.0082], [-0.0258, -0.0228, 0.0627], [0.0019, -0.0129, -0.0126], [-0.0127, 0.0429, -0.0131], [-0.0281, -0.0444, -0.0177], [0.0158, 0.0176, 0.0115], [0.0121, -0.0067, -0.0168], [-0.0154, 0.0319, 0.0299], [-0.0067, -0.0238, -0.0138], [0.0016, 0.0073, 0.0026], [-0.0136, 0.0493, -0.0371], [-0.039, 0.0319, -0.0148], [0.0074, -0.0079, -0.0029], [0.0086, -0.0014, 0.0022], [0.0029, -0.0153, -0.0117], [0.0404, 0.0161, -0.0409], [-0.0036, -0.0086, 0.0078], [0.0123, -0.0131, 0.0108], [0.0139, 0.0048, -0.0006], [0.003, -0.0039, -0.0009], [0.0075, 0.0033, 0.0021], [-0.0017, -0.0061, 0.007], [0.0201, -0.0427, 0.0236], [0.0041, -0.0028, -0.0016], [0.0131, -0.0002, 0.0027], [0.0144, -0.0238, 0.0107]]}

# COCC=C=CCc1ccccc1

Energy above the relaxed shape: 0.0395 hartree

{"atoms": ["C", "O", "C", "C", "C", "C", "C", "C", "C", "C", "C", "C", "C", "H", "H", "H", "H", "H", "H", "H", "H", "H", "H", "H", "H", "H", "H"],
 "positions": [[-3.664, -2.547, 0.857], [-3.844, -4.4, -1.056], [-1.456, -5.039, -2.058], [-0.31, -2.915, -3.567], [2.104, -1.805, -2.993], [4.093, -0.933, -2.501], [4.527, 1.283, -0.752], [2.187, 2.214, 0.556], [1.663, 1.518, 3.039], [-0.514, 2.368, 4.246], [-2.202, 3.925, 2.971], [-1.701, 4.623, 0.485], [0.478, 3.773, -0.708], [-2.898, -0.772, 0.137], [-2.453, -3.201, 2.403], [-5.563, -2.231, 1.567], [-0.154, -5.59, -0.546], [-1.783, -6.669, -3.273], [-1.41, -2.202, -5.143], [5.759, -1.743, -3.381], [5.367, 2.82, -1.85], [5.937, 0.741, 0.653], [2.974, 0.307, 4.039], [-0.885, 1.82, 6.178], [-3.893, 4.59, 3.904], [-3.004, 5.836, -0.517], [0.861, 4.322, -2.642]],
 "forces": [[0.0002, 0.0004, 0.0], [-0.0008, -0.0002, 0.0002], [0.0062, 0.0038, -0.0006], [0.086, 0.0384, 0.0211], [-0.2969, -0.1337, -0.0724], [0.191, 0.083, 0.0455], [0.0058, 0.006, 0.0038], [-0.0002, 0.0001, -0.0004], [-0.0003, 0.0, 0.0003], [0.0002, 0.0002, -0.0004], [0.0001, -0.0004, 0.0005], [0.0001, 0.0004, -0.0001], [-0.0002, -0.0002, 0.0001], [0.0001, -0.0002, 0.0001], [-0.0002, 0.0, -0.0001], [-0.0003, -0.0001, 0.0001], [-0.0003, -0.0006, 0.0003], [-0.0003, 0.0002, 0.0001], [0.0041, 0.0021, 0.0009], [0.0058, 0.0017, 0.0009], [-0.0002, -0.0007, 0.0002], [-0.0001, -0.0001, 0.0], [0.0, 0.0, 0.0001], [0.0, -0.0001, 0.0001], [0.0002, 0.0, -0.0001], [0.0001, -0.0002, 0.0], [0.0, 0.0, 0.0]]}

# [N-]=[N+]=NCc1ccc(Cl)cc1

Energy above the relaxed shape: 0.0697 hartree

{"atoms": ["N", "N", "N", "C", "C", "C", "C", "C", "Cl", "C", "C", "H", "H", "H", "H", "H", "H"],
 "positions": [[-2.635, 1.735, -5.829], [-0.752, 0.583, -5.108], [0.97, -0.857, -5.062], [2.517, -0.38, -2.828], [0.964, -0.061, -0.331], [0.223, -2.36, 0.773], [-1.39, -2.34, 2.832], [-1.782, -0.008, 4.035], [-3.551, 0.149, 6.846], [-0.844, 2.239, 2.87], [0.525, 1.991, 0.7], [3.569, 1.517, -3.135], [4.044, -1.662, -2.778], [0.485, -4.281, -0.267], [-2.038, -3.942, 3.787], [-1.485, 3.988, 3.76], [1.191, 3.862, -0.062]],
 "forces": [[0.1046, -0.0582, 0.0509], [-0.167, 0.0931, -0.0788], [0.0451, -0.0333, 0.0201], [0.0136, 0.0666, 0.0186], [0.0686, -0.1892, -0.1034], [-0.0263, -0.0429, -0.0228], [0.0235, 0.0291, 0.0113], [0.0031, 0.0249, -0.0171], [0.0082, -0.0003, -0.0144], [-0.0466, -0.0291, 0.0606], [-0.015, 0.1997, 0.0485], [-0.0179, -0.0242, 0.0028], [0.0067, -0.0244, 0.0061], [0.0014, 0.04, 0.02], [-0.0095, -0.0264, 0.0052], [0.0124, -0.0015, -0.008], [-0.0049, -0.0239, 0.0006]]}

# C#C/C=C/C=N/CC#N

Energy above the relaxed shape: 0.0417 hartree

{"atoms": ["C", "C", "C", "C", "C", "N", "C", "C", "N", "H", "H", "H", "H", "H", "H"],
 "positions": [[2.054, -6.85, 4.511], [1.963, -4.85, 3.499], [2.024, -2.542, 2.084], [-0.046, -1.428, 1.189], [0.088, 0.872, -0.167], [-1.98, 1.939, -1.106], [-1.712, 4.318, -2.339], [-2.439, 4.423, -4.863], [-3.104, 4.13, -7.149], [2.016, -8.579, 5.437], [3.727, -1.555, 1.918], [-2.013, -2.293, 1.266], [1.817, 1.976, -0.527], [0.194, 5.153, -2.31], [-2.931, 5.819, -1.384]],
 "forces": [[-0.001, -0.0189, 0.0117], [0.0044, 0.0403, -0.0291], [-0.0178, -0.0197, 0.0216], [-0.0421, -0.0221, -0.0062], [-0.0384, 0.0638, -0.0399], [0.0237, -0.0387, 0.023], [0.011, 0.0458, 0.0522], [-0.0674, -0.0399, -0.218], [0.0481, 0.0259, 0.1631], [0.0006, -0.017, 0.0093], [0.0273, 0.0086, -0.0024], [0.031, 0.0111, 0.0029], [0.0045, -0.0138, 0.009], [0.0036, -0.0046, 0.0062], [0.0125, -0.0209, -0.0033]]}

# C#CC=C=Cc1ccncc1

Energy above the relaxed shape: 0.0145 hartree

{"atoms": ["C", "C", "C", "C", "C", "C", "C", "C", "N", "C", "C", "H", "H", "H", "H", "H", "H", "H"],
 "positions": [[-8.209, 2.529, -1.293], [-6.017, 3.072, -1.443], [-3.35, 3.724, -1.779], [-1.49, 2.97, -0.217], [0.179, 2.032, 1.287], [1.663, -0.2, 0.916], [1.188, -1.836, -1.179], [2.615, -3.973, -1.534], [4.485, -4.608, 0.145], [4.932, -3.039, 2.087], [3.503, -0.968, 2.541], [-10.067, 2.04, -1.207], [-2.899, 5.014, -3.279], [0.765, 3.211, 2.96], [-0.207, -1.309, -2.523], [2.315, -5.199, -3.144], [6.387, -3.707, 3.366], [4.021, 0.226, 4.177]],
 "forces": [[0.0214, 0.0057, -0.0016], [0.0415, 0.0069, -0.0038], [0.0024, -0.0118, 0.0292], [-0.0513, 0.0117, -0.0376], [0.0255, 0.0302, 0.0415], [-0.0146, -0.0388, -0.0384], [0.0071, 0.0159, 0.0131], [0.0201, 0.0021, 0.028], [-0.005, 0.0002, -0.0163], [0.0019, -0.0475, -0.0187], [0.0133, 0.0449, 0.0388], [-0.0373, -0.0093, 0.0029], [0.0012, 0.0025, -0.006], [-0.0099, -0.0124, -0.0156], [-0.0114, 0.0024, -0.0089], [0.0017, -0.0014, 0.003], [0.0002, 0.0062, -0.0001], [-0.0068, -0.0073, -0.0094]]}

# C=C[C@@H](C[C@H](C=C)N(C)C)C(=C)C

Energy above the relaxed shape: 0.3061 hartree

{"atoms": ["C", "C", "C", "C", "C", "C", "C", "N", "C", "C", "C", "C", "C", "H", "H", "H", "H", "H", "H", "H", "H", "H", "H", "H", "H", "H", "H", "H", "H", "H", "H", "H", "H", "H"],
 "positions": [[4.766, -2.998, -4.14], [3.694, -0.762, -4.377], [1.559, 0.145, -2.285], [0.741, -1.666, -0.238], [-1.314, -0.421, 1.522], [-1.298, -2.265, 3.672], [-1.19, -1.717, 6.185], [-3.406, 0.165, 0.213], [-4.548, -2.305, -0.843], [-4.872, 1.777, 1.584], [2.53, 2.549, -1.432], [1.307, 4.732, -2.248], [4.666, 2.77, -0.17], [4.538, -4.475, -2.436], [6.334, -3.766, -5.472], [3.625, 0.346, -6.135], [-0.361, 0.381, -3.651], [0.726, -3.414, -0.74], [2.876, -2.021, 0.888], [-0.335, 1.269, 2.087], [-1.729, -4.28, 3.521], [-0.697, 0.395, 6.674], [-1.502, -2.656, 7.696], [-6.225, -1.474, -1.805], [-5.285, -3.252, 0.937], [-3.632, -3.546, -1.635], [-5.797, 0.916, 3.333], [-4.07, 3.413, 2.152], [-6.712, 2.511, 0.06], [-0.726, 4.73, -3.616], [1.697, 6.428, -1.893], [6.637, 1.813, -0.906], [5.299, 4.921, 0.282], [4.304, 2.393, 1.988]],
 "forces": [[0.0498, -0.0651, 0.011], [-0.0602, -0.0026, 0.0298], [-0.0366, -0.0375, -0.0954], [0.1009, 0.1126, 0.0569], [0.1255, -0.0525, 0.0103], [-0.0341, -0.0177, 0.0703], [0.0359, 0.1416, -0.1154], [0.0004, -0.0535, -0.0695], [-0.154, 0.1728, 0.1422], [-0.1527, -0.0167, -0.0292], [-0.1454, 0.0749, -0.1031], [-0.0917, -0.1634, -0.0632], [0.1822, 0.0502, 0.1368], [0.0002, 0.0445, -0.036], [-0.0338, 0.0177, 0.0172], [0.0114, -0.0019, 0.0135], [0.0516, 0.0036, 0.0366], [-0.0303, -0.1127, -0.0415], [-0.0582, 0.0182, -0.011], [-0.001, 0.0123, 0.0126], [0.0002, 0.0034, -0.0215], [-0.0121, -0.038, -0.0092], [-0.0162, -0.0819, 0.0922], [0.0113, -0.022, -0.0039], [-0.0016, 0.0045, -0.0197], [0.113, -0.1095, -0.0957], [0.0049, 0.0067, -0.0185], [0.0382, 0.0504, 0.0121], [0.0488, -0.0207, 0.0496], [0.0624, -0.0112, 0.0453], [0.0478, 0.1361, 0.0346], [-0.0561, 0.0149, 0.0199], [-0.0151, -0.0431, -0.0239], [0.0148, -0.0147, -0.0342]]}